## Geometry and vibrations, calculated (gas phase, Å, at the energy minimum)

### CC=C=CC(C)C, C7H12

Harmonic vibrations (cm^-1): 52, 96, 152, 196, 224, 236, 271, 350, 370, 430, 546, 621, 729, 810, 888, 898, 932, 975, 977, 1060, 1096, 1105, 1137, 1159, 1215, 1303, 1340, 1364, 1403, 1411, 1419, 1450, 1492, 1493, 1496, 1507, 1510, 1515, 2025, 3013, 3030, 3035, 3036, 3098, 3106, 3110, 3112, 3120, 3128, 3129, 3145
Zero-point energy: 4.607 eV
Entropy at 298.15 K (vibrations below 60 cm^-1 counted as 60): 383.2 J/(mol K)
Rotational constants (GHz): 5.051, 1.280, 1.225

19
CC=C=CC(C)C
C -1.12 -0.43 2.84
C -0.71 0.77 2.02
C -0.71 0.80 0.71
C -0.69 0.81 -0.60
C 0.48 0.39 -1.45
C 1.69 -0.00 -0.62
C 0.07 -0.75 -2.38
H -1.96 -0.19 3.49
H -0.29 -0.75 3.48
H -1.40 -1.25 2.19
H -0.41 1.66 2.56
H -1.59 1.12 -1.12
H 0.75 1.25 -2.07
H 2.53 -0.27 -1.27
H 2.01 0.82 0.03
H 1.46 -0.86 0.02
H -0.19 -1.64 -1.80
H 0.88 -1.00 -3.06
H -0.80 -0.47 -2.98

### CN(C)CC(=O)OC(=O)Cc1ccc(N)cc1, C12H16N2O3

Harmonic vibrations (cm^-1): 18, 51, 53, 66, 82, 91, 115, 148, 194, 222, 259, 263, 276, 280, 328, 355, 370, 395, 402, 406, 416, 463, 493, 518, 540, 615, 635, 652, 661, 700, 740, 803, 815, 830, 839, 870, 890, 941, 957, 959, 971, 1016, 1035, 1074, 1080, 1091, 1124, 1141, 1149, 1161, 1199, 1203, 1219, 1232, 1271, 1306, 1314, 1321, 1333, 1344, 1359, 1389, 1445, 1463, 1473, 1476, 1484, 1489, 1504, 1505, 1517, 1560, 1634, 1658, 1675, 1816, 1848, 2951, 2955, 2990, 3066, 3075, 3080, 3106, 3123, 3129, 3134, 3166, 3170, 3182, 3187, 3567, 3670
Zero-point energy: 7.386 eV
Entropy at 298.15 K (vibrations below 60 cm^-1 counted as 60): 548.6 J/(mol K)
Rotational constants (GHz): 0.770, 0.336, 0.311

33
CN(C)CC(=O)OC(=O)Cc1ccc(N)cc1
C -0.63 0.65 2.56
N 0.32 -0.07 1.72
C 1.23 0.84 1.06
C 1.03 -1.07 2.48
C 1.66 -2.11 1.57
O 2.72 -2.63 1.76
O 0.98 -2.38 0.40
C -0.39 -2.43 0.42
O -1.02 -2.73 1.40
C -0.96 -2.19 -0.96
C -0.76 -0.77 -1.42
C -1.67 0.22 -1.07
C -1.49 1.53 -1.48
C -0.38 1.89 -2.25
N -0.16 3.23 -2.60
C 0.54 0.90 -2.60
C 0.35 -0.41 -2.19
H -1.35 -0.05 2.97
H -0.14 1.19 3.38
H -1.17 1.37 1.94
H 1.91 0.28 0.42
H 0.67 1.53 0.43
H 1.83 1.42 1.78
H 0.34 -1.60 3.13
H 1.84 -0.67 3.09
H -2.01 -2.45 -0.92
H -0.46 -2.88 -1.64
H -2.53 -0.04 -0.47
H -2.21 2.29 -1.19
H -0.99 3.78 -2.65
H 0.42 3.35 -3.41
H 1.41 1.16 -3.19
H 1.07 -1.17 -2.47